Computed conformers (gas phase, atoms numbered as in the SMILES, hydrogens last, ±0.004 eV):

CCOc1nccnc1CF

conformer	shape	ΔE (eV)
1	C1-C2-O3-C4 180°; C2-O3-C4-N5 -1°; N8-C9-C10-F11 108°	0.000
2	C1-C2-O3-C4 82°; C2-O3-C4-N5 0°; N8-C9-C10-F11 107°	0.023
3	C1-C2-O3-C4 -180°; C2-O3-C4-N5 0°; N8-C9-C10-F11 0°	0.057

C#CCC/N=C/O

conformer	shape	ΔE (eV)
1	C2-C3-C4-N5 67°; C3-C4-N5-C6 -108°; N5-C6-O7-H14 -1°	0.000
2	C2-C3-C4-N5 -180°; C3-C4-N5-C6 -179°; N5-C6-O7-H14 0°	0.082